Electron affinities of radicals (computed, gas phase, 298.15 K, from a machine-learned potential, ±3 kJ/mol)

radical: anion, electron affinity (kJ/mol)
- NS(=O)(=O)c1sc(NO)nc1CC(=O)c1coc(N[O])n1: NS(=O)(=O)c1sc(NO)nc1CC(=O)c1coc(N[O-])n1, 189
- NS(=O)(=O)c1sc(N[O])nc1CC(=O)c1coc(NO)n1: NS(=O)(=O)c1sc(N[O-])nc1CC(=O)c1coc(NO)n1, 222
- NS(=O)(=O)c1sc(NO)nc1CC(=O)c1coc([N]O)n1: NS(=O)(=O)c1sc(NO)nc1CC(=O)c1coc([N-]O)n1, 234
- NS(=O)(=O)c1sc([N]O)nc1CC(=O)c1coc(NO)n1: NS(=O)(=O)c1sc([N-]O)nc1CC(=O)c1coc(NO)n1, 256
- NS(=O)(=O)c1sc(NO)nc1[CH]C(=O)c1coc(NO)n1: NS(=O)(=O)c1sc(NO)nc1[CH-]C(=O)c1coc(NO)n1, 290
- COCN1C(=O)[CH]C(=O)NC1=O: COCn1c(=O)[cH-]c(=O)[nH]c1=O, 341
- [NH]S(=O)(=O)c1sc(NO)nc1CC(=O)c1coc(NO)n1: [NH-]S(=O)(=O)c1sc(NO)nc1CC(=O)c1coc(NO)n1, 361
- COCN1C(=O)CC(=O)[N]C1=O: COCN1C(=O)CC(=O)[N-]C1=O, 419